**Calculated geometry and vibrations (isolated molecules, Å, at the energy minimum)**

CS(=O)(=O)c1c[nH]c2cc(C#N)ccc12, C10H8N2O2S

23
CS(=O)(=O)c1c[nH]c2cc(C#N)ccc12
C -2.680 1.622 1.150
S -1.733 2.123 -0.254
O -0.755 3.063 0.208
O -2.646 2.464 -1.305
C -0.904 0.678 -0.731
C -1.273 -0.111 -1.789
N -0.411 -1.163 -1.882
C 0.537 -1.073 -0.884
C 1.606 -1.911 -0.593
C 2.406 -1.552 0.486
C 3.519 -2.386 0.835
N 4.414 -3.063 1.119
C 2.152 -0.388 1.244
C 1.089 0.437 0.940
C 0.259 0.089 -0.133
H -3.408 0.878 0.841
H -2.007 1.229 1.907
H -3.176 2.519 1.514
H -2.087 0.026 -2.479
H -0.445 -1.874 -2.588
H 1.820 -2.800 -1.168
H 2.813 -0.150 2.064
H 0.909 1.343 1.500

Harmonic vibrations (cm^-1): 43, 64, 91, 120, 150, 215, 217, 241, 266, 309, 342, 366, 418, 438, 467, 481, 491, 524, 540, 571, 631, 632, 640, 750, 766, 787, 810, 843, 870, 882, 953, 970, 977, 983, 1038, 1112, 1157, 1158, 1179, 1258, 1271, 1313, 1349, 1354, 1366, 1379, 1429, 1460, 1462, 1488, 1536, 1560, 1608, 1673, 2280, 3058, 3163, 3175, 3204, 3206, 3218, 3272, 3676
Zero-point energy: 438.1 kJ/mol
Entropy at 298.15 K (vibrations below 60 cm^-1 counted as 60): 471.7 J/(mol K)
Rotational constants (GHz): 1.460, 0.303, 0.266

CS(=O)(=O)c1c[nH]c2cc(C3CC3)ccc12, C12H13NO2S

29
CS(=O)(=O)c1c[nH]c2cc(C3CC3)ccc12
C -4.127 -0.172 -0.812
S -3.664 0.033 0.881
O -4.571 -0.738 1.681
O -3.506 1.440 1.105
C -2.108 -0.715 0.974
C -1.879 -1.951 1.520
N -0.549 -2.238 1.415
C 0.107 -1.190 0.800
C 1.457 -1.041 0.485
C 1.857 0.132 -0.138
C 3.287 0.312 -0.492
C 3.936 1.672 -0.420
C 3.680 1.041 -1.754
C 0.900 1.132 -0.425
C -0.435 0.985 -0.110
C -0.850 -0.202 0.507
H -3.367 0.284 -1.440
H -4.231 -1.232 -1.026
H -5.078 0.342 -0.930
H -2.580 -2.625 1.980
H -0.113 -3.071 1.763
H 2.179 -1.813 0.718
H 3.918 -0.522 -0.218
H 3.308 2.498 -0.121
H 4.954 1.720 -0.066
H 2.877 1.438 -2.357
H 4.523 0.660 -2.309
H 1.223 2.049 -0.899
H -1.146 1.773 -0.313

Harmonic vibrations (cm^-1): 39, 59, 68, 87, 133, 179, 220, 222, 232, 262, 298, 333, 343, 380, 401, 447, 464, 497, 520, 539, 564, 631, 635, 646, 741, 765, 783, 794, 800, 829, 833, 852, 858, 901, 930, 967, 970, 976, 977, 1038, 1051, 1058, 1076, 1110, 1132, 1160, 1174, 1182, 1206, 1230, 1259, 1276, 1320, 1345, 1352, 1364, 1374, 1401, 1440, 1460, 1463, 1476, 1487, 1513, 1552, 1563, 1616, 1678, 3058, 3146, 3149, 3162, 3166, 3174, 3177, 3180, 3203, 3232, 3245, 3273, 3679
Zero-point energy: 606.4 kJ/mol
Entropy at 298.15 K (vibrations below 60 cm^-1 counted as 60): 498.1 J/(mol K)
Rotational constants (GHz): 1.245, 0.248, 0.221

CS(=O)(=O)c1c[nH]c2cc(C=O)ccc12, C10H9NO3S

24
CS(=O)(=O)c1c[nH]c2cc(C=O)ccc12
C 3.288 0.011 -1.205
S 1.869 0.117 -2.252
O 2.074 -0.769 -3.360
O 1.601 1.509 -2.462
C 0.590 -0.541 -1.287
C 0.077 -1.802 -1.449
N -0.917 -1.999 -0.539
C -1.071 -0.863 0.232
C -1.955 -0.603 1.268
C -1.879 0.653 1.857
C -2.792 0.991 2.967
O -3.622 0.237 3.422
C -0.955 1.618 1.414
C -0.079 1.355 0.378
C -0.129 0.090 -0.219
H 3.098 0.571 -0.294
H 3.494 -1.034 -0.991
H 4.107 0.460 -1.763
H 0.358 -2.554 -2.166
H -1.471 -2.831 -0.461
H -2.685 -1.318 1.622
H -2.670 2.010 3.376
H -0.945 2.587 1.896
H 0.612 2.104 0.017

Harmonic vibrations (cm^-1): 44, 57, 96, 117, 170, 179, 217, 222, 264, 296, 319, 349, 373, 432, 454, 470, 482, 517, 557, 611, 612, 632, 656, 766, 771, 790, 835, 841, 872, 901, 967, 975, 977, 979, 1019, 1036, 1113, 1153, 1156, 1176, 1257, 1263, 1305, 1349, 1353, 1376, 1381, 1418, 1441, 1460, 1462, 1480, 1542, 1558, 1615, 1667, 1751, 2937, 3058, 3163, 3175, 3178, 3198, 3209, 3271, 3677
Zero-point energy: 466.5 kJ/mol
Entropy at 298.15 K (vibrations below 60 cm^-1 counted as 60): 475.4 J/(mol K)
Rotational constants (GHz): 1.474, 0.296, 0.261